Computed reaction enthalpies from bond strengths (gas phase, 298.15 K, bond dissociation enthalpies in kJ/mol, ±2 kJ/mol)

CC(=O)NCN=CCOC(C)=O + hydrogen ([H][H]) → CC(=O)OCC=N + N-methylacetamide (CNC(C)=O)
Broken: N-C in CC(=O)NCN=CCOC(C)=O 298.7, H-H in hydrogen ([H][H]) 435.4
Formed: N-H in CC(=O)OCC=N 379.4, C-H in N-methylacetamide (CNC(C)=O) 391.9
ΔH = 734.1 - 771.3 = -37.2 kJ/mol

CC(=O)NCN=CCS(C)(=O)=O + methane (C) → CN=CCS(C)(=O)=O + N-methylacetamide (CNC(C)=O)
Broken: N-C in CC(=O)NCN=CCS(C)(=O)=O 307.3, C-H in methane (C) 438.0
Formed: N-C in CN=CCS(C)(=O)=O 319.8, C-H in N-methylacetamide (CNC(C)=O) 391.9
ΔH = 745.3 - 711.7 = 33.6 kJ/mol